Bond dissociation enthalpies (computed, isolated molecules, 298.15 K, some bonds left out, ±0.02 eV)

**Nc1ccc(-c2ccc([N+](=O)[O-])s2)cc1**

| bond | radicals formed | bond dissociation enthalpy (eV) |
| --- | --- | --- |
| C-N | [NH2] (amino radical) + O=[N+]([O-])c1ccc(-c2cc[c]cc2)s1 | 4.575 |
| C-C | Nc1cc[c]cc1 + O=[N+]([O-])c1cc[c]s1 | 5.450 |
| N-H | [NH]c1ccc(-c2ccc([N+](=O)[O-])s2)cc1 + [H] (hydrogen atom) | 3.912 |
| C-H | Nc1[c]cc(-c2ccc([N+](=O)[O-])s2)cc1 + [H] (hydrogen atom) | 4.929 |
| C-H | Nc1c[c]c(-c2ccc([N+](=O)[O-])s2)cc1 + [H] (hydrogen atom) | 4.883 |
| C-H | Nc1ccc(-c2[c]cc([N+](=O)[O-])s2)cc1 + [H] (hydrogen atom) | 5.010 |
| C-H | Nc1ccc(-c2c[c]c([N+](=O)[O-])s2)cc1 + [H] (hydrogen atom) | 5.122 |
| C-N | Nc1ccc(-c2cc[c]s2)cc1 + O=[N+][O-] | 3.277 |

**FC(F)c1cccc(CCl)c1**

| bond | radicals formed | bond dissociation enthalpy (eV) |
| --- | --- | --- |
| C-F | [F] (fluorine atom) + F[CH]c1cccc(CCl)c1 | 4.672 |
| C-C | F[CH]F + ClCc1c[c]ccc1 | 4.589 |
| C-C | FC(F)c1c[c]ccc1 + [CH2]Cl | 4.375 |
| C-Cl | [CH2]c1cccc(C(F)F)c1 + [Cl] (chlorine atom) | 3.100 |
| C-H | F[C](F)c1cccc(CCl)c1 + [H] (hydrogen atom) | 4.065 |
| C-H | FC(F)c1[c]ccc(CCl)c1 + [H] (hydrogen atom) | 4.928 |
| C-H | FC(F)c1c[c]cc(CCl)c1 + [H] (hydrogen atom) | 4.912 |
| C-H | FC(F)c1cc[c]c(CCl)c1 + [H] (hydrogen atom) | 4.922 |
| C-H | FC(F)c1cccc([CH]Cl)c1 + [H] (hydrogen atom) | 3.750 |
| C-H | FC(F)c1[c]c(CCl)ccc1 + [H] (hydrogen atom) | 4.944 |

**CC#CC(F)F**

| bond | radicals formed | bond dissociation enthalpy (eV) |
| --- | --- | --- |
| C-C | [CH3] (methyl radical) + [C]#CC(F)F | 5.556 |
| C-C | [C]#CC + F[CH]F | 5.344 |
| C-F | CC#C[CH]F + [F] (fluorine atom) | 4.641 |
| C-H | [CH2]C#CC(F)F + [H] (hydrogen atom) | 3.997 |
| C-H | CC#C[C](F)F + [H] (hydrogen atom) | 4.111 |

**CC(C)(C=O)CC(N)=O**

| bond | radicals formed | bond dissociation enthalpy (eV) |
| --- | --- | --- |
| C-C | [CH3] (methyl radical) + C[C](C=O)CC(N)=O | 3.276 |
| C-C | C[C](C)CC(N)=O + [CH]=O (formyl radical) | 3.585 |
| C-C | C[C](C)C=O + [CH2]C(N)=O | 3.218 |
| C-C | [CH2]C(C)(C)C=O + N[C]=O | 3.843 |
| C-N | CC(C)(C=O)C[C]=O + [NH2] (amino radical) | 4.357 |
| C-H | [CH2]C(C)(C=O)CC(N)=O + [H] (hydrogen atom) | 4.413 |
| C-H | CC(C)([C]=O)CC(N)=O + [H] (hydrogen atom) | 3.925 |
| N-H | CC(C)(C=O)CC([NH])=O + [H] (hydrogen atom) | 4.950 |